**Conformers (computed, isolated molecules, atoms numbered as in the SMILES, hydrogens last, machine-learned potential, ±0.4 kJ/mol)**

CS(=O)(=O)c1cccc(-c2ccc(N)cc2)c1:

conformer: shape, ΔE (kJ/mol)
- 1: C1-S2-C5-C6 91°; C8-C9-C10-C11 143°; C12-C13-N14-H26 -25°, 0.0
- 2: C1-S2-C5-C6 85°; C8-C9-C10-C11 35°; C12-C13-N14-H26 157°, 0.9
- 3: C1-S2-C5-C6 -93°; C8-C9-C10-C11 -36°; C12-C13-N14-H26 -25°, 1.0

N#CC[C@H](O)CC(=O)C[N+](=O)[O-]:

- 1: C2-C3-C4-O5 -177°; C3-C4-O5-H16 171°; C3-C4-C6-C7 179°; C4-C6-C7-O8 -2°; C6-C7-C9-N10 4°; hydrogen bond O5-H···O8 2.16 Å, 0.0
- 2: C2-C3-C4-O5 -179°; C3-C4-O5-H16 -68°; C3-C4-C6-C7 63°; C4-C6-C7-O8 11°; C6-C7-C9-N10 -24°; hydrogen bond O5-H···O8 2.13 Å, 3.7
- 3: C2-C3-C4-O5 -180°; C3-C4-O5-H16 176°; C3-C4-C6-C7 -180°; C4-C6-C7-O8 -17°; C6-C7-C9-N10 -69°; hydrogen bond O5-H···O8 2.08 Å, 4.2
- 4: C2-C3-C4-O5 -179°; C3-C4-O5-H16 172°; C3-C4-C6-C7 180°; C4-C6-C7-O8 -2°; C6-C7-C9-N10 87°; hydrogen bond O5-H···O8 2.18 Å, 5.6
- 5: C2-C3-C4-O5 67°; C3-C4-O5-H16 170°; C3-C4-C6-C7 -180°; C4-C6-C7-O8 1°; C6-C7-C9-N10 -128°; hydrogen bond O5-H···O8 2.17 Å, 8.7

CSc1coc(O)n1:

- 1: C1-S2-C3-C4 130°; O5-C6-O7-H13 179°, 0.0
- 2: C1-S2-C3-C4 0°; O5-C6-O7-H13 180°, 1.8